Geometry (calculated, gas phase, Å, at the energy minimum):

CC(=O)C/C=N/OC(=O)CBr, C6H8BrNO3

Rotational constants (GHz): 2.238, 0.227, 0.218

19
CC(=O)C/C=N/OC(=O)CBr C6H8BrNO3
C 1.1914 -2.0980 -3.1522
C 0.3926 -1.7553 -1.9253
O -0.0614 -2.5981 -1.1859
C 0.1746 -0.2741 -1.6646
C -0.4377 -0.0260 -0.3311
N 0.1557 0.7766 0.4579
O -0.5939 0.8556 1.6608
C -0.0634 1.7384 2.5490
O 0.9350 2.3743 2.4025
C -0.9418 1.7782 3.7717
Br -2.5138 2.8532 3.4040
H 1.1777 -3.1709 -3.3133
H 2.2196 -1.7604 -3.0186
H 0.7919 -1.5797 -4.0237
H -0.4841 0.0997 -2.4548
H 1.1154 0.2689 -1.7542
H -1.3548 -0.5324 -0.0499
H -1.2961 0.7918 4.0473
H -0.4069 2.2581 4.5805

CC(=O)C/C=N/OC(=O)CC(=O)O, C7H9NO5

Rotational constants (GHz): 1.502, 0.521, 0.445

22
CC(=O)C/C=N/OC(=O)CC(=O)O C7H9NO5
C -1.7608 -1.0039 -2.8383
C -0.8438 -0.2558 -1.9144
O -1.1057 0.8495 -1.4936
C 0.4386 -0.9750 -1.5169
C 1.3252 -0.0935 -0.7066
N 1.3944 -0.3244 0.5411
O 2.2247 0.6366 1.1709
C 1.7653 0.9834 2.4140
O 2.4295 1.7287 3.0692
C 0.4448 0.3922 2.8580
C -0.6841 0.5769 1.8697
O -1.5573 -0.2236 1.6684
O -0.5970 1.7622 1.2493
H -2.6813 -0.4462 -2.9747
H -1.9770 -1.9909 -2.4305
H -1.2709 -1.1500 -3.8016
H 0.9409 -1.3312 -2.4184
H 0.1594 -1.8517 -0.9301
H 1.8374 0.7531 -1.1524
H 0.1905 0.8882 3.7924
H 0.5505 -0.6745 3.0342
H -1.2231 1.7500 0.5105

CC(=O)C/C=N/OC(=O)CCC(=O)O, C8H11NO5

Rotational constants (GHz): 2.557, 0.199, 0.195

25
CC(=O)C/C=N/OC(=O)CCC(=O)O C8H11NO5
C -2.7922 2.4310 3.9546
C -1.8635 2.4339 2.7714
O -0.9433 3.2127 2.6683
C -2.1476 1.3952 1.6999
C -1.0525 1.3058 0.6953
N -0.5357 0.1630 0.4824
O 0.4782 0.3001 -0.4977
C 1.0776 -0.8874 -0.8011
O 0.7900 -1.9482 -0.3341
C 2.1773 -0.6318 -1.8008
C 2.7239 -1.9332 -2.3480
C 1.7116 -2.6358 -3.2101
O 0.7023 -2.1437 -3.6414
O 2.0814 -3.9015 -3.4808
H -3.8317 2.4042 3.6291
H -2.6105 3.3069 4.5687
H -2.6139 1.5299 4.5428
H -3.0839 1.6834 1.2116
H -2.3171 0.4196 2.1554
H -0.7092 2.1967 0.1801
H 1.7832 -0.0026 -2.5965
H 2.9602 -0.0661 -1.2952
H 3.6058 -1.7521 -2.9636
H 3.0204 -2.6081 -1.5481
H 1.3891 -4.2721 -4.0422